Calculated acidities of CCc1ccncc1C(=O)O (isolated molecules, 298.15 K, ±2 kJ/mol)

| ion formed | atom | deprotonation enthalpy (kJ/mol) |
| --- | --- | --- |
| CCc1ccncc1C(=O)[O-] | O | 1402.1 |